## Isomers (computed, gas phase, 298.15 K)

### C11H17N3O3S2 (±0.8 kcal/mol)

isomer: relative enthalpy (kcal/mol)
- CCO[C@H]1NCc2ccc(S(C)(=O)=O)c(NN)c2S1: 14.4
- CC(=O)CS[C@H]1CCC[C@@H](S(=O)(=O)c2cn[nH]n2)C1: 1.3
- CN[C@]1(C)COCS[C@@H]1NS(=O)(=O)c1cccnc1: 0.0

### C7H15NO2 (±0.5 kcal/mol)

- CC(=O)ONCC(C)(C)C: 0.0
- CC(C)C(C)(C)C[N+](=O)[O-]: 32.8

### C10H12ClN (±0.2 kcal/mol)

- ClCC/N=C\Cc1ccccc1: 4.2
- ClCC/N=C/Cc1ccccc1: 0.0